# Reaction energies, computed (gas phase, 298.15 K, ±0.04 eV)

reaction: type | heat of reaction (eV) | Gibbs energy of reaction (eV)
CS(=O)(=O)CC(=O)c1cccc(CO)c1 + [H][H] (hydrogen) ⇌ CS(=O)(=O)CC(O)c1cccc(CO)c1: hydrogenation of the C=O bond | -0.649 | -0.273
CS(=O)(=O)CC(=O)c1cccc(CO)c1 + C (methane) ⇌ CS(=O)(=O)CC=O + Cc1cccc(CO)c1: exchange of groups with methane | 0.515 | 0.331
CS(=O)(=O)CC(=O)c1cccc(CO)c1 + CO (methanol) ⇌ COC(O)(CS(C)(=O)=O)c1cccc(CO)c1: addition of methanol to the carbonyl group | -0.506 | 0.077
CS(=O)(=O)CC(=O)c1cccc(CO)c1 + NO (hydroxylamine) ⇌ CS(=O)(=O)CC(=NO)c1cccc(CO)c1 + O (water): oxime formation | -0.481 | -0.392
CS(=O)(=O)CC(=O)c1cccc(F)c1 + ClCl (chlorine) ⇌ CS(=O)(=O)CC(=O)c1cc(F)cc(Cl)c1 + Cl (hydrogen chloride): chlorination of the aromatic ring | -1.202 | -1.174
CS(=O)(=O)CC(=O)c1cccc(F)c1 + ClCl (chlorine) ⇌ O=C(CS(=O)(=O)CCl)c1cccc(F)c1 + Cl (hydrogen chloride): chlorination of a saturated carbon | -0.978 | -0.939
CS(=O)(=O)CC(=O)c1cccc(F)c1 + O (water) ⇌ CS(=O)(=O)CC(O)(O)c1cccc(F)c1: hydration of the carbonyl group | -0.344 | 0.184
CS(=O)(=O)CC(=O)c1cccc(F)c1 + C (methane) ⇌ CS(=O)(=O)CC=O + Cc1cccc(F)c1: exchange of groups with methane | 0.457 | 0.286
CS(=O)(=O)CC(=O)c1cccc(N)c1 + CN (methylamine) ⇌ CN=C(CS(C)(=O)=O)c1cccc(N)c1 + O (water): imine formation with methylamine | -0.071 | -0.010
CS(=O)(=O)CC(=O)c1cccc(N)c1 + ClCl (chlorine) ⇌ CS(=O)(=O)CC(=O)c1cc(N)ccc1Cl + Cl (hydrogen chloride): chlorination of the aromatic ring | -1.097 | -1.074
CS(=O)(=O)CC(=O)c1cccc(N)c1 + ClCl (chlorine) ⇌ CS(=O)(=O)C(Cl)C(=O)c1cccc(N)c1 + Cl (hydrogen chloride): chlorination of a saturated carbon | -0.966 | -0.937
CS(=O)(=O)CC(=O)c1cccc(N)c1 + NO (hydroxylamine) ⇌ CS(=O)(=O)CC(=NO)c1cccc(N)c1 + O (water): oxime formation | -0.482 | -0.388
CS(=O)(=O)CC(=O)c1cccc(O)c1 + O[N+](=O)[O-] (nitric acid) ⇌ CS(=O)(=O)CC(=O)c1cc(O)cc([N+](=O)[O-])c1 + O (water): nitration of the aromatic ring with nitric acid | -1.220 | -1.149
CS(=O)(=O)CC(=O)c1cccc(O)c1 + ClCl (chlorine) ⇌ CS(=O)(=O)C(Cl)C(=O)c1cccc(O)c1 + Cl (hydrogen chloride): chlorination of a saturated carbon | -0.955 | -0.928
CS(=O)(=O)CC(=O)c1cccc(O)c1 + ClCl (chlorine) ⇌ CS(=O)(=O)CC(=O)c1cc(O)cc(Cl)c1 + Cl (hydrogen chloride): chlorination of the aromatic ring | -1.232 | -1.203
CS(=O)(=O)CC(=O)c1cccc(O)c1 + CN (methylamine) ⇌ CN=C(CS(C)(=O)=O)c1cccc(O)c1 + O (water): imine formation with methylamine | -0.089 | -0.028
CS(=O)(=O)CC(=O)c1cccc(S)c1 + O[N+](=O)[O-] (nitric acid) ⇌ CS(=O)(=O)CC(=O)c1ccc([N+](=O)[O-])c(S)c1 + O (water): nitration of the aromatic ring with nitric acid | -1.101 | -1.014
CS(=O)(=O)CC(=O)c1cccc(S)c1 + O[N+](=O)[O-] (nitric acid) ⇌ CS(=O)(=O)CC(=O)c1cc(S)cc([N+](=O)[O-])c1 + O (water): nitration of the aromatic ring with nitric acid | -1.223 | -1.152
CS(=O)(=O)CC(=O)c1cccc(S)c1 + [H][H] (hydrogen) ⇌ CS(=O)(=O)CC(O)c1cccc(S)c1: hydrogenation of the C=O bond | -0.687 | -0.295
CS(=O)(=O)CC(=O)c1cccc(S)c1 + ClCl (chlorine) ⇌ CS(=O)(=O)CC(=O)c1cccc(S)c1Cl + Cl (hydrogen chloride): chlorination of the aromatic ring | -1.082 | -1.057
CS(=O)(=O)CC(=O)c1cccc([N+](=O)[O-])c1 + ClCl (chlorine) ⇌ CS(=O)(=O)C(Cl)C(=O)c1cccc([N+](=O)[O-])c1 + Cl (hydrogen chloride): chlorination of a saturated carbon | -0.948 | -0.919
CS(=O)(=O)CC(=O)c1cccc([N+](=O)[O-])c1 + O[N+](=O)[O-] (nitric acid) ⇌ CS(=O)(=O)CC(=O)c1cc([N+](=O)[O-])ccc1[N+](=O)[O-] + O (water): nitration of the aromatic ring with nitric acid | -0.994 | -0.917
CS(=O)(=O)CC(=O)c1cccc([N+](=O)[O-])c1 + ClCl (chlorine) ⇌ O=C(CS(=O)(=O)CCl)c1cccc([N+](=O)[O-])c1 + Cl (hydrogen chloride): chlorination of a saturated carbon | -0.967 | -0.926
CS(=O)(=O)CC(=O)c1cccc([N+](=O)[O-])c1 + O (water) ⇌ CS(=O)(=O)CC(O)(O)c1cccc([N+](=O)[O-])c1: hydration of the carbonyl group | -0.381 | 0.148